**Computed heats of reaction (isolated molecules, 298.15 K, from a machine-learned potential, ±0.6 kcal/mol)**

| reaction | type | reaction enthalpy (kcal/mol) |
| --- | --- | --- |
| CC(COCCl)C1CC1 + Cl = COCC(C)C1CC1 + ClCl | reverse of the chlorination of a saturated carbon | 32.6 |
| CCCC(C)COC = COCC(C)C1CC1 + [H][H] | reverse of the opening of the three-membered ring with hydrogen | 35.2 |
| COCC(C)C(C)C = COCC(C)C1CC1 + [H][H] | reverse of the opening of the three-membered ring with hydrogen | 35.7 |
| CC(C)C1CC1 + COC = COCC(C)C1CC1 + C | reverse of the exchange of groups with methane | -5.6 |
| COC(Cl)C(C)C1CC1 + Cl = COCC(C)C1CC1 + ClCl | reverse of the chlorination of a saturated carbon | 35.1 |
| CC + COCCC1CC1 = COCC(C)C1CC1 + C | reverse of the exchange of groups with methane | -4.6 |
| CCC(=O)O + O=CCCO = O=C(O)CC(=O)CCO + C | reverse of the exchange of groups with methane | -7.1 |
| C=CC(=O)CC(=O)O + O = O=C(O)CC(=O)CCO | reverse of the loss of water | -10.2 |
| O=CCC(=O)CC(=O)O + [H][H] = O=C(O)CC(=O)CCO | reverse of the loss of hydrogen from the alcohol | -19.8 |
| COC(=O)CC(=O)CCO + O = O=C(O)CC(=O)CCO + CO | reverse of the esterification with methanol | 5.2 |
| O=C(O)C(Cl)C(=O)CCO + Cl = O=C(O)CC(=O)CCO + ClCl | reverse of the chlorination of a saturated carbon | 21.3 |
| CC(=O)CC(=O)O + CCO = O=C(O)CC(=O)CCO + C | reverse of the exchange of groups with methane | -4.3 |
| N#CC(O)(CCO)CC(=O)O = O=C(O)CC(=O)CCO + C#N | reverse of the addition of hydrogen cyanide to the carbonyl group | 12.8 |
| CN=C(CCO)CC(=O)O + O = O=C(O)CC(=O)CCO + CN | reverse of the imine formation with methylamine | 1.3 |